# Calculated conformers (gas phase, atoms numbered as in the SMILES, hydrogens last, from a machine-learned potential, ±0.004 eV)

## NS(=O)(=O)[C@@H]1c2ccccc2[C@H]1NC(=O)c1cnc[nH]1

| conformer | shape | energy above the lowest (eV) |
| --- | --- | --- |
| 1 | H21-N1-S2-O3 -165°; N1-S2-C5-C6 173°; C11-C12-N13-C14 -177°; C12-N13-C14-O15 -1°; N13-C14-C16-C17 0°; hydrogen bond N1-H···O15 2.06 Å | 0.000 |
| 2 | H21-N1-S2-O3 171°; N1-S2-C5-C6 176°; C11-C12-N13-C14 -170°; C12-N13-C14-O15 2°; N13-C14-C16-C17 -2°; hydrogen bond N1-H···O15 2.15 Å | 0.058 |
| 3 | H21-N1-S2-O3 -130°; N1-S2-C5-C6 58°; C11-C12-N13-C14 -142°; C12-N13-C14-O15 1°; N13-C14-C16-C17 -1° | 0.142 |
| 4 | H21-N1-S2-O3 12°; N1-S2-C5-C6 51°; C11-C12-N13-C14 52°; C12-N13-C14-O15 0°; N13-C14-C16-C17 3° | 0.157 |

## NS(=O)(=O)[C@@H]1c2cnccc2CCCC[C@@H]1C(=O)n1nncc1Br

| conformer | shape | energy above the lowest (eV) |
| --- | --- | --- |
| 1 | H25-N1-S2-O3 -112°; N1-S2-C5-C6 -168°; C15-C16-C17-O18 -47°; C16-C17-N19-N20 4°; hydrogen bond N1-H···N20 2.24 Å | 0.000 |
| 2 | H25-N1-S2-O3 151°; N1-S2-C5-C6 -169°; C15-C16-C17-O18 -45°; C16-C17-N19-N20 -2°; hydrogen bond N1-H···N20 2.25 Å | 0.000 |
| 3 | H25-N1-S2-O3 -18°; N1-S2-C5-C6 43°; C15-C16-C17-O18 -111°; C16-C17-N19-N20 9° | 0.219 |
| 4 | H25-N1-S2-O3 -116°; N1-S2-C5-C6 -175°; C15-C16-C17-O18 120°; C16-C17-N19-N20 26° | 0.229 |
| 5 | H25-N1-S2-O3 -137°; N1-S2-C5-C6 74°; C15-C16-C17-O18 119°; C16-C17-N19-N20 29° | 0.274 |

## NS(=O)(=O)[C@@H]1c2nccnc2CC[C@@H]2CCN[C@@H]21

| conformer | shape | energy above the lowest (eV) |
| --- | --- | --- |
| 1 | H19-N1-S2-O3 -56°; N1-S2-C5-C6 63°; hydrogen bond N1-H···N7 2.22 Å | 0.000 |
| 2 | H19-N1-S2-O3 171°; N1-S2-C5-C6 -45°; hydrogen bond N1-H···N7 2.16 Å | 0.033 |
| 3 | H19-N1-S2-O3 -165°; N1-S2-C5-C6 60°; hydrogen bond N1-H···N7 2.13 Å | 0.088 |
| 4 | H19-N1-S2-O3 164°; N1-S2-C5-C6 66° | 0.195 |
| 5 | H19-N1-S2-O3 -154°; N1-S2-C5-C6 -51° | 0.267 |

## NS(=O)(=O)[C@@H]1c2nccnc2CC[C@@H]2CCN[C@H]21

| conformer | shape | energy above the lowest (eV) |
| --- | --- | --- |
| 1 | H19-N1-S2-O3 44°; N1-S2-C5-C6 -65° | 0.000 |
| 2 | H19-N1-S2-O3 1°; N1-S2-C5-C6 -62° | 0.074 |
| 3 | H19-N1-S2-O3 11°; N1-S2-C5-C6 61° | 0.128 |
| 4 | H19-N1-S2-O3 44°; N1-S2-C5-C6 -62° | 0.139 |
| 5 | H19-N1-S2-O3 -163°; N1-S2-C5-C6 -164°; hydrogen bond N1-H···N17 2.10 Å | 0.156 |

## NS(=O)(=O)[C@@H]1c2nccnc2CC[C@H]2CCN[C@@H]21

| conformer | shape | energy above the lowest (eV) |
| --- | --- | --- |
| 1 | H19-N1-S2-O3 -157°; N1-S2-C5-C6 -164°; hydrogen bond N1-H···N17 2.11 Å | 0.000 |
| 2 | H19-N1-S2-O3 52°; N1-S2-C5-C6 -157°; hydrogen bond N1-H···N17 2.24 Å | 0.067 |
| 3 | H19-N1-S2-O3 -14°; N1-S2-C5-C6 -164° | 0.150 |
| 4 | H19-N1-S2-O3 -3°; N1-S2-C5-C6 -42° | 0.195 |
| 5 | H19-N1-S2-O3 -131°; N1-S2-C5-C6 -39° | 0.196 |

## NS(=O)(=O)[C@@H]1c2nccnc2CC[C@H]2CCN[C@H]21

| conformer | shape | energy above the lowest (eV) |
| --- | --- | --- |
| 1 | H19-N1-S2-O3 -38°; N1-S2-C5-C6 59°; hydrogen bond N1-H···N7 2.14 Å; hydrogen bond N17-H···O3 2.24 Å | 0.000 |
| 2 | H19-N1-S2-O3 166°; N1-S2-C5-C6 64°; hydrogen bond N17-H···O3 2.29 Å | 0.014 |
| 3 | H19-N1-S2-O3 43°; N1-S2-C5-C6 72°; hydrogen bond N1-H···N7 2.27 Å; hydrogen bond N17-H···O3 2.22 Å | 0.048 |
| 4 | H19-N1-S2-O3 -123°; N1-S2-C5-C6 -55° | 0.080 |
| 5 | H19-N1-S2-O3 102°; N1-S2-C5-C6 -51° | 0.081 |